**Computed conformers (isolated molecules, atoms numbered as in the SMILES, hydrogens last, machine-learned potential, ±0.4 kJ/mol)**

**C[C@H]1CS[C@H]2CC[C@@]12O[C@H]1CCC[C@@H]2CSCC[C@@H]2N1**

conformer: shape | ΔE (kJ/mol)
- 1: C7-C8-O9-C10 66°; C8-O9-C10-C11 140°; C13 on C14 equatorial; N20 on C19 axial | 0.0
- 2: C7-C8-O9-C10 -157°; C8-O9-C10-C11 139°; C13 on C14 equatorial; N20 on C19 axial | 3.1
- 3: C7-C8-O9-C10 -165°; C8-O9-C10-C11 134° | 9.7
- 4: C7-C8-O9-C10 -160°; C8-O9-C10-C11 123°; C13 on C14 axial; N20 on C19 equatorial | 12.9
- 5: C7-C8-O9-C10 -53°; C8-O9-C10-C11 118°; C13 on C14 axial; N20 on C19 equatorial | 14.9

**C[C@H]1CS[C@H]2CC[C@@]12O[C@@H]1CCC[C@H]2CSCC[C@@H]2N1**

- 1: C7-C8-O9-C10 -158°; C8-O9-C10-C11 -119°; C13 on C14 equatorial; N20 on C19 equatorial | 0.0
- 2: C7-C8-O9-C10 66°; C8-O9-C10-C11 -129°; C13 on C14 equatorial; N20 on C19 equatorial | 8.6
- 3: C7-C8-O9-C10 85°; C8-O9-C10-C11 -71°; C13 on C14 equatorial; N20 on C19 equatorial | 11.8
- 4: C7-C8-O9-C10 -176°; C8-O9-C10-C11 178° | 11.8
- 5: C7-C8-O9-C10 -153°; C8-O9-C10-C11 -129° | 15.0

**C[C@H]1CS[C@@H]2CC[C@]12O[C@H]1CCC[C@@H]2CSCC[C@@H]2N1**

- 1: C7-C8-O9-C10 49°; C8-O9-C10-C11 127°; C13 on C14 equatorial; N20 on C19 axial | 0.0
- 2: C7-C8-O9-C10 126°; C8-O9-C10-C11 142°; C13 on C14 equatorial; N20 on C19 axial | 6.6
- 3: C7-C8-O9-C10 52°; C8-O9-C10-C11 120° | 20.2
- 4: C7-C8-O9-C10 -61°; C8-O9-C10-C11 115° | 22.5
- 5: C7-C8-O9-C10 -66°; C8-O9-C10-C11 117°; C13 on C14 equatorial; N20 on C19 axial | 28.2

**C[C@H]1CS[C@H]2CCOC[C@@H]2C[C@H]1C**

- 1: S4 on C5 equatorial; C11 on C10 equatorial | 0.0
- 2: S4 on C5 equatorial; C11 on C10 equatorial | 1.3
- 3: differs in other angles | 22.1
- 4: differs in other angles | 23.4
- 5: differs in other angles | 26.5

**C[C@H]1CS[C@H]2CCOC[C@@H]2C[C@@H]1C**

- 1: S4 on C5 equatorial; C11 on C10 equatorial | 0.0
- 2: S4 on C5 equatorial; C11 on C10 equatorial | 8.6
- 3: differs in other angles | 14.0
- 4: differs in other angles | 26.9
- 5: differs in other angles | 32.9

**C[C@H]1CSC[C@H](C(=O)/C=C/N2CCCCc3onnc32)C1**

- 1: C5-C6-C7-O8 -126°; C6-C7-C9-C10 -173°; C9-C10-N11-C12 173°; C1 on C2 equatorial; C7 on C6 axial | 0.0
- 2: C5-C6-C7-O8 -132°; C6-C7-C9-C10 -178°; C9-C10-N11-C12 -3°; C1 on C2 equatorial; C7 on C6 axial | 2.1
- 3: C5-C6-C7-O8 -156°; C6-C7-C9-C10 167°; C9-C10-N11-C12 -3°; C1 on C2 equatorial; C7 on C6 axial | 4.6
- 4: C5-C6-C7-O8 -132°; C6-C7-C9-C10 -178°; C9-C10-N11-C12 4°; C1 on C2 equatorial; C7 on C6 axial | 5.2
- 5: C5-C6-C7-O8 -121°; C6-C7-C9-C10 15°; C9-C10-N11-C12 2°; C1 on C2 equatorial; C7 on C6 axial | 6.4